## Geometry (computed, gas phase, Å, at the energy minimum)

19
C6H10O2S
H 3.954 0.496 0.988
H 0.927 -1.566 -0.581
H -3.487 -1.299 -1.343
S -1.638 -1.426 0.109
C -0.373 -0.155 0.175
H -2.032 -0.545 -2.060
H 2.654 0.219 -1.120
C 0.842 -0.549 -0.208
H 2.475 -0.008 1.965
C -2.641 -0.641 -1.163
O -1.054 -2.636 -0.515
H -0.036 1.694 1.205
H -1.209 1.797 -0.102
H -2.990 0.329 -0.816
H -1.664 1.019 1.412
C 2.878 0.393 1.044
C 2.098 0.229 -0.188
O 2.137 1.482 0.491
C -0.842 1.165 0.708

Structure: C/C(=C\[C@@H]1CO1)[S@@](C)=O

19
C6H10O2S
C 0.088 0.190 -0.580
C -0.146 -0.790 0.293
H 0.002 -3.305 1.387
H 1.751 -0.736 1.393
O 0.222 -1.571 2.591
H 1.267 1.933 -0.151
O -2.371 -0.342 -1.430
S -1.213 0.511 -1.769
H -1.912 2.077 -0.128
C 0.745 -2.637 1.804
C 1.327 1.018 -0.741
H -0.739 2.812 -1.275
H -1.114 -1.282 0.261
H 1.464 1.305 -1.785
C 0.804 -1.255 1.316
H -2.425 2.532 -1.780
C -1.606 2.163 -1.168
H 1.643 -3.098 2.193
H 2.216 0.473 -0.431

Structure: C/C(=C\[C@@H]1CO1)[S@](C)=O

25
C12H11NO
C -2.183 -0.017 1.706
C 2.837 -0.650 0.959
H 2.756 0.798 2.542
H 2.619 -2.050 -0.654
C -1.837 1.123 -3.167
H -3.237 0.134 1.481
N 5.367 -1.116 1.274
H -2.888 1.377 -3.104
C -1.347 0.104 0.465
C 2.117 -1.327 -0.026
H -1.886 0.719 2.455
C -1.902 0.389 -0.723
H 0.348 1.240 2.255
C 0.838 0.519 1.616
H -1.260 1.664 -3.906
C 0.764 -1.073 -0.186
C 0.107 -0.142 0.625
H -2.979 0.497 -0.782
O -1.549 -0.271 -3.076
H -0.095 0.734 -1.906
C 2.193 0.277 1.782
C 4.236 -0.909 1.133
H 0.202 -1.607 -0.941
C -1.164 0.588 -1.982
H -2.056 -1.001 2.158

Structure: C/C(=C/[C@@H]1CO1)c1ccc(C#N)cc1